## Computed conformers (isolated molecules, atoms numbered as in the SMILES, hydrogens last, ±0.1 kcal/mol)

### C[C@@H]([C@@H](CO)N(C)C)[C@@H](C)c1nc(S(C)(=O)=O)c(C=O)cc1O

conformer: shape | relative energy (kcal/mol)
1: C1-C2-C3-C4 177°; C2-C3-C4-O5 41°; C3-C4-O5-H31 168°; C2-C3-N6-C7 -74°; C1-C2-C9-C10 -52°; hydrogen bond O23-H···O5 1.84 Å | 0.00
2: C1-C2-C3-C4 78°; C2-C3-C4-O5 -59°; C3-C4-O5-H31 -69°; C2-C3-N6-C7 86°; C1-C2-C9-C10 -31°; hydrogen bond O23-H···N6 1.80 Å | 1.24
3: C1-C2-C3-C4 85°; C2-C3-C4-O5 -155°; C3-C4-O5-H31 -176°; C2-C3-N6-C7 83°; C1-C2-C9-C10 79°; hydrogen bond O23-H···N6 1.62 Å | 2.36
4: C1-C2-C3-C4 -178°; C2-C3-C4-O5 48°; C3-C4-O5-H31 -68°; C2-C3-N6-C7 -72°; C1-C2-C9-C10 -54° | 3.80
5: C1-C2-C3-C4 -173°; C2-C3-C4-O5 60°; C3-C4-O5-H31 -60°; C2-C3-N6-C7 -67°; C1-C2-C9-C10 42°; hydrogen bond O5-H···N12 2.04 Å | 5.77

### C[C@@H]([C@H](C)c1nc(S(C)(=O)=O)c(C=O)cc1O)[C@@H](CO)N(C)C

1: C1-C2-C3-C4 -17°; C2-C3-C5-N6 75°; N6-C7-S8-C9 9°; C7-C12-C13-O14 179°; C15-C16-O17-H37 -142°; hydrogen bond O17-H···N21 1.72 Å | 0.00
2: C1-C2-C3-C4 -18°; C2-C3-C5-N6 73°; N6-C7-S8-C9 5°; C7-C12-C13-O14 -179°; C15-C16-O17-H37 -142°; hydrogen bond O17-H···N21 1.76 Å | 0.09
3: C1-C2-C3-C4 -31°; C2-C3-C5-N6 70°; N6-C7-S8-C9 6°; C7-C12-C13-O14 180°; C15-C16-O17-H37 -142°; hydrogen bond O17-H···N21 1.78 Å | 0.52
4: C1-C2-C3-C4 -52°; C2-C3-C5-N6 -104°; N6-C7-S8-C9 16°; C7-C12-C13-O14 177°; C15-C16-O17-H37 -1°; hydrogen bond O20-H···N21 2.23 Å | 3.27
5: C1-C2-C3-C4 -45°; C2-C3-C5-N6 57°; N6-C7-S8-C9 3°; C7-C12-C13-O14 180°; C15-C16-O17-H37 1° | 3.68

### C[C@H]([C@@H](CO)N(C)C)[C@@H](C)c1nc(S(C)(=O)=O)c(C=O)cc1O

1: C1-C2-C3-C4 -32°; C2-C3-C4-O5 -175°; C3-C4-O5-H31 -38°; C2-C3-N6-C7 -53°; C1-C2-C9-C10 -166°; hydrogen bond O5-H···N6 2.18 Å | 0.00
2: C1-C2-C3-C4 -32°; C2-C3-C4-O5 -175°; C3-C4-O5-H31 -38°; C2-C3-N6-C7 74°; C1-C2-C9-C10 -161°; hydrogen bond O5-H···N6 2.17 Å | 0.86
3: C1-C2-C3-C4 53°; C2-C3-C4-O5 47°; C3-C4-O5-H31 -180°; C2-C3-N6-C7 -73°; C1-C2-C9-C10 82°; hydrogen bond O23-H···N6 1.67 Å | 1.77
4: C1-C2-C3-C4 64°; C2-C3-C4-O5 49°; C3-C4-O5-H31 -76°; C2-C3-N6-C7 157°; C1-C2-C9-C10 -41° | 2.33
5: C1-C2-C3-C4 53°; C2-C3-C4-O5 42°; C3-C4-O5-H31 77°; C2-C3-N6-C7 -74°; C1-C2-C9-C10 83°; hydrogen bond O23-H···N6 1.67 Å | 2.70

### NC(=O)/C=C/C(=O)OCO

1: H11-N1-C2-O3 2°; N1-C2-C4-C5 179°; C4-C5-C6-O7 1°; C5-C6-O8-C9 179°; C6-O8-C9-O10 67°; hydrogen bond O10-H···O7 2.21 Å | 0.00
2: H11-N1-C2-O3 -179°; N1-C2-C4-C5 -178°; C4-C5-C6-O7 -174°; C5-C6-O8-C9 179°; C6-O8-C9-O10 68°; hydrogen bond O10-H···O7 2.23 Å | 0.63
3: H11-N1-C2-O3 -9°; N1-C2-C4-C5 30°; C4-C5-C6-O7 2°; C5-C6-O8-C9 179°; C6-O8-C9-O10 68°; hydrogen bond O10-H···O7 2.22 Å | 1.60
4: H11-N1-C2-O3 -8°; N1-C2-C4-C5 28°; C4-C5-C6-O7 179°; C5-C6-O8-C9 -179°; C6-O8-C9-O10 -68°; hydrogen bond O10-H···O7 2.21 Å | 1.83
5: H11-N1-C2-O3 180°; N1-C2-C4-C5 179°; C4-C5-C6-O7 0°; C5-C6-O8-C9 180°; C6-O8-C9-O10 178° | 3.46

### CC(=O)[C@@H]1CC(=O)N(C=O)C1

1: C1-C2-C4-C5 -175°; C6-N8-C9-O10 -177° | 0.00
2: C1-C2-C4-C5 -163°; C6-N8-C9-O10 178° | 0.16
3: C1-C2-C4-C5 -63°; C6-N8-C9-O10 -178° | 0.32
4: C1-C2-C4-C5 -80°; C6-N8-C9-O10 177° | 0.59
5: C1-C2-C4-C5 59°; C6-N8-C9-O10 180° | 1.14

### C=C[C@@H](C=O)S/C=C/c1ccncc1

1: C1-C2-C3-C4 128°; C2-C3-C4-O5 21°; C2-C3-S6-C7 -60°; C3-S6-C7-C8 149°; C7-C8-C9-C10 -7° | 0.00
2: C1-C2-C3-C4 128°; C2-C3-C4-O5 21°; C2-C3-S6-C7 -60°; C3-S6-C7-C8 152°; C7-C8-C9-C10 -2° | 0.02
3: C1-C2-C3-C4 126°; C2-C3-C4-O5 -139°; C2-C3-S6-C7 176°; C3-S6-C7-C8 -161°; C7-C8-C9-C10 4° | 0.09
4: C1-C2-C3-C4 -4°; C2-C3-C4-O5 28°; C2-C3-S6-C7 -61°; C3-S6-C7-C8 159°; C7-C8-C9-C10 173° | 0.90